**Geometry, computed (gas phase, Å, at the energy minimum)**

OCC[C@@]1(Cc2cnnnc2S)CCC[C@@H]2CSCC[C@H]21, C15H23N3OS2:

Rotational constants (GHz): 0.318, 0.223, 0.178

44
C15H23N3OS2
H 1.821 -2.639 -1.681
O -1.424 -3.631 0.288
H 0.121 3.524 -0.133
C 2.451 -1.898 -1.205
H -1.840 -4.445 -0.003
H 4.077 0.868 2.007
H 0.639 2.717 2.278
H -2.586 -0.527 0.525
H -2.526 -2.454 -1.013
C -1.087 1.775 -0.464
C -0.930 3.236 -0.044
H -1.640 -0.713 -1.806
H -0.611 2.503 3.506
H 0.764 -1.375 1.648
C 0.698 -1.520 0.567
C -0.321 0.812 0.459
H -1.502 3.877 -0.716
H 0.041 2.513 -2.162
H 0.741 1.060 0.340
H -3.288 -2.768 0.547
H -2.152 1.527 -0.406
C 0.132 0.363 -2.218
S 2.841 0.353 2.045
H -1.472 1.747 -2.590
N 4.454 -0.798 -1.292
H -1.653 -1.419 1.713
C 3.029 -0.431 0.486
C -0.607 1.665 -1.930
C -0.588 -0.773 -1.511
H 0.458 -2.570 0.410
N 4.192 -0.207 -0.143
N 3.614 -1.670 -1.817
C -0.667 1.019 1.938
H 1.167 0.436 -1.882
C -2.333 -2.558 0.057
S -1.481 3.621 1.625
H 0.169 0.181 -3.293
C -0.402 2.429 2.440
H -0.239 -1.751 -1.846
H -0.092 0.319 2.550
C -0.496 -0.681 0.026
H -1.722 0.804 2.109
C 2.039 -1.257 -0.048
C -1.788 -1.267 0.641

OCC[C@@]1(Cl)CCCN1, C6H12ClNO:

Rotational constants (GHz): 1.851, 1.124, 0.889

21
C6H12ClNO
N -0.616 0.126 -0.996
H 0.614 -2.748 -0.859
C 0.860 1.478 0.437
H -0.816 -2.763 0.165
C 0.547 -1.104 0.557
H 0.093 2.754 1.968
H -1.928 -1.448 -1.465
C -0.129 -2.118 -0.377
O -1.478 2.042 0.927
C 0.613 0.163 -0.279
H 0.906 2.276 -0.305
H -1.631 1.314 0.311
H -0.644 0.796 -1.754
H -0.441 -1.436 -2.422
C -0.857 -1.259 -1.430
H 1.837 1.424 0.919
Cl 2.056 -0.054 -1.456
H -0.084 -0.904 1.423
H -0.233 1.052 2.254
H 1.528 -1.414 0.904
C -0.197 1.825 1.480

OCC[C@@]1(Cl)NC[C@@H](OC(F)(F)F)c2[nH]cnc21, C9H11ClF3N3O2:

Rotational constants (GHz): 0.593, 0.257, 0.243

29
C9H11ClF3N3O2
O 2.257 0.070 -0.408
H 1.059 0.272 -2.620
C -1.571 0.242 -0.544
C -0.965 -0.706 0.425
C 0.309 -1.179 0.300
O -0.625 3.041 0.388
H -0.765 -2.490 3.038
C -0.649 -1.947 2.116
C 3.441 -0.480 -0.141
C -2.386 1.346 0.108
N -0.517 0.768 -1.358
F 4.253 0.447 0.319
H -2.249 2.898 1.567
H -3.192 0.871 0.667
F 3.356 -1.462 0.784
N -1.565 -1.190 1.558
H 1.711 -1.760 -1.220
C 0.394 -0.223 -1.917
C 1.224 -0.871 -0.820
F 4.006 -1.044 -1.216
H -1.085 1.599 1.808
H 1.358 -2.448 1.648
C -1.569 2.222 1.051
H -0.150 -1.019 -2.438
N 0.504 -1.983 1.395
H -2.831 1.961 -0.676
H -0.904 1.356 -2.085
Cl -2.771 -0.741 -1.590
H -0.079 2.449 -0.140

OCC[C@@]1(Cl)NC[C@@H]2CCSC[C@@H]21, C9H16ClNOS:

Rotational constants (GHz): 0.916, 0.442, 0.411

29
C9H16ClNOS
C -0.331 -0.027 -0.411
H -0.274 -2.116 0.146
H -0.256 2.876 1.567
H 2.084 -0.937 -1.359
O -2.058 1.224 2.690
H 2.207 -0.749 1.111
Cl 1.756 1.783 -0.056
C 0.161 1.028 0.588
H 1.068 -1.743 2.041
H -0.988 1.080 -2.154
C 0.684 -2.244 -2.365
S -0.660 -1.124 -2.893
H -0.884 2.765 -0.069
N 0.444 0.246 1.743
H 0.213 -3.208 -2.174
H -1.380 0.539 2.629
H -2.706 2.742 1.536
C -0.251 0.322 -1.888
C -0.754 2.210 0.861
C -2.122 1.830 1.417
H -2.662 1.194 0.708
H 0.727 0.703 -2.165
C 1.148 -0.958 1.292
C 1.410 -1.760 -1.115
H 2.034 -2.576 -0.743
H -1.383 -0.188 -0.173
H 0.944 0.769 2.450
C 0.446 -1.314 -0.026
H 1.384 -2.365 -3.189

OCC[C@@]1(Cl)NC[C@@H]2CCSC[C@H]21, C9H16ClNOS:

Rotational constants (GHz): 1.093, 0.386, 0.350

29
C9H16ClNOS
S 0.144 3.327 -0.156
H 1.061 -3.299 0.704
O 3.066 -2.808 0.849
H -0.433 -2.472 -0.354
Cl 2.230 -0.950 -1.530
H -1.935 1.882 -1.749
H 0.341 0.893 -1.614
H -2.149 3.805 -0.186
C -1.262 0.467 -0.284
C 0.879 1.725 0.263
H -1.768 2.759 1.178
H 1.942 1.816 0.042
N -0.312 -1.616 -0.867
H 3.171 -2.509 -0.059
C -2.060 1.694 -0.680
C 1.722 -2.589 1.217
H -2.401 -1.375 -0.667
H 0.406 -0.962 1.676
C 0.230 0.633 -0.558
H 2.062 -0.486 1.293
H 1.667 -2.819 2.279
H 0.762 1.546 1.333
C 1.249 -1.153 1.005
H -1.402 0.284 0.788
C -1.598 2.914 0.111
C 0.760 -0.802 -0.397
H -3.125 1.531 -0.494
H -1.707 -0.612 -2.100
C -1.539 -0.825 -1.041

OCC[C@@]1(F)CCC[C@H]1S, C7H13FOS:

Rotational constants (GHz): 1.505, 1.029, 0.758

23
C7H13FOS
C -0.294 -2.192 -0.007
H 2.152 1.622 0.840
H -2.217 0.311 0.183
C 0.321 -0.903 -0.559
H 0.353 -2.566 0.785
H -1.885 -2.314 1.483
C -1.657 -1.764 0.572
C -1.542 -0.247 0.829
F 0.680 -0.178 1.629
C 0.100 1.603 0.211
H 1.602 3.117 0.061
H -2.457 -1.966 -0.138
H 2.938 1.741 -1.308
C -0.105 0.128 0.490
C 1.542 2.026 0.030
H -0.378 -2.965 -0.768
H 0.382 0.456 -2.498
S -0.402 -0.584 -2.196
H -0.477 1.884 -0.670
H 1.402 -0.943 -0.657
H -1.750 0.035 1.860
O 2.003 1.547 -1.232
H -0.312 2.151 1.060